**Geometry and vibrations, computed (gas phase, Å, at the energy minimum)**

**OCC[C@@H]1C[C@@H](/C=N\c2cc3cnccc3cn2)CCS1, C16H19N3OS**

Vibrational wavenumbers, cm⁻¹: 30, 34, 58, 64, 69, 96, 131, 152, 172, 188, 196, 240, 246, 286, 297, 309, 350, 366, 393, 402, 421, 442, 469, 478, 497, 513, 532, 560, 639, 648, 664, 691, 699, 725, 750, 801, 812, 823, 832, 851, 879, 890, 902, 914, 924, 946, 949, 951, 967, 974, 984, 987, 1049, 1051, 1068, 1077, 1098, 1109, 1142, 1145, 1172, 1174, 1183, 1197, 1227, 1227, 1269, 1286, 1287, 1297, 1301, 1311, 1334, 1338, 1348, 1362, 1368, 1372, 1388, 1400, 1405, 1427, 1449, 1457, 1470, 1472, 1474, 1484, 1498, 1518, 1524, 1609, 1613, 1669, 1717, 3020, 3022, 3030, 3032, 3038, 3039, 3062, 3067, 3076, 3082, 3086, 3107, 3107, 3152, 3166, 3183, 3200, 3204, 3857
Zero-point energy: 867.8 kJ/mol
Entropy at 298.15 K (vibrations below 60 cm^-1 counted as 60): 579.7 J/(mol K)
Rotational constants (GHz): 0.481, 0.219, 0.172

40
C16H19N3OS
H 0.5827 2.5943 1.2867
C 3.6497 -2.5142 1.9988
S -1.9534 2.8443 0.0074
H -2.4698 1.7610 -3.5308
H 0.0568 1.7569 3.5014
H 4.4448 -2.4862 0.0183
H -0.9786 -1.8384 0.9539
C -0.0321 1.2432 -1.1260
C 1.3965 -2.2286 2.3041
H 0.4806 2.1819 -1.3519
C 3.5612 -2.4112 0.6374
H 0.5529 -2.1381 2.9786
C -0.8298 1.4217 0.1579
H -1.3073 2.9192 -2.8912
C -0.1800 -1.7378 -1.0304
H 4.6026 -2.6762 2.4824
H 2.9011 -2.1430 -2.0248
O -1.1593 0.2185 2.8199
H -3.4925 3.1394 -1.7412
N 2.5775 -2.4190 2.8381
C -0.9053 0.8775 -2.3314
H -0.2487 0.7334 -3.1955
H -3.4343 1.4499 -1.2536
H 0.8517 0.8536 1.3411
C -1.8769 2.0209 -2.6497
H -1.4548 2.2720 2.7271
C -1.7037 -0.4074 -2.1977
N 0.8865 -1.8296 -1.8679
C 1.1719 -2.1154 0.9030
C -0.0967 -1.9104 0.3333
C -2.8195 2.3206 -1.4913
C 2.0658 -2.0643 -1.3374
H -1.7553 0.2031 3.5699
H -2.6819 -0.3778 -2.6794
H 0.7400 0.4918 -0.9674
H -1.4449 0.5377 0.3376
C -0.6423 1.5427 2.6895
C 0.0794 1.6271 1.3619
C 2.2917 -2.2004 0.0526
N -1.4263 -1.5126 -1.6334

**OCC[C@@H]1C[C@H](/C=N/c2cc3cnccc3cn2)CCS1, C16H19N3OS**

Vibrational wavenumbers, cm⁻¹: 12, 29, 39, 54, 73, 89, 127, 139, 152, 180, 190, 202, 239, 269, 290, 312, 359, 367, 402, 408, 420, 421, 448, 478, 497, 504, 533, 560, 572, 641, 666, 692, 707, 716, 791, 803, 813, 826, 830, 838, 883, 900, 910, 912, 937, 950, 954, 966, 977, 991, 1007, 1028, 1054, 1055, 1077, 1087, 1096, 1120, 1132, 1148, 1162, 1184, 1196, 1217, 1227, 1243, 1271, 1286, 1292, 1300, 1308, 1315, 1342, 1344, 1352, 1360, 1377, 1391, 1393, 1404, 1406, 1414, 1421, 1444, 1470, 1472, 1472, 1479, 1489, 1514, 1519, 1614, 1617, 1668, 1692, 2977, 3023, 3024, 3028, 3030, 3036, 3038, 3066, 3076, 3078, 3087, 3104, 3108, 3149, 3155, 3186, 3202, 3204, 3806
Zero-point energy: 866.7 kJ/mol
Entropy at 298.15 K (vibrations below 60 cm^-1 counted as 60): 589.6 J/(mol K)
Rotational constants (GHz): 0.831, 0.090, 0.085

40
C16H19N3OS
C -1.1981 -3.8920 1.6860
H 0.1549 6.0009 -2.4512
H -1.2597 -4.8985 1.2856
C -1.0460 -1.3316 2.6259
H 2.2788 -1.1360 -2.2338
H -2.5461 -5.0719 5.9526
C 0.6319 2.5620 -2.2469
H -0.9741 -0.2985 2.9346
H 1.7354 5.2431 -2.6051
C 0.6047 0.0952 -1.6474
H -0.7860 1.5831 -0.9758
H 2.0510 0.6320 -3.9682
H 0.3021 -1.9883 -0.9518
H 0.8125 1.7341 -0.2735
H 3.6519 0.6736 -3.2302
H 0.1220 2.3236 -3.1851
C -2.2299 -4.3274 5.2359
N -0.3485 -0.6314 0.4607
C 2.0979 -0.0993 -1.9367
C -1.4442 -2.3430 3.5224
H -0.8890 3.9547 -1.7430
N -2.1533 -3.0538 5.7133
N -0.8210 -2.9477 0.8612
S 2.4160 2.5696 -2.6061
C -1.5269 -3.6649 3.0471
H 0.9921 4.1960 -4.4070
C 0.2808 1.5136 -1.2013
C 0.1597 -0.9436 -0.6657
H -1.7212 -1.1023 5.2775
C 2.5906 0.8248 -3.0385
H 0.5842 4.1476 -0.7953
H 2.6667 0.0867 -1.0229
O 0.3478 4.8315 -4.0834
C -1.9350 -4.6750 3.9441
C 0.6614 5.0764 -2.7218
H 0.0671 -0.1125 -2.5834
C 0.2016 3.9543 -1.8013
H -2.0135 -5.7023 3.6159
C -1.7764 -2.1111 4.8835
C -0.7420 -1.6719 1.3293